Tautomeric equilibria, computed (isolated molecules, 298.15 K, ±0.014 to 0.03 eV)

tautomer A	tautomer B	ΔH (A to B) (eV)	ΔG (A to B) (eV)	B at equilibrium (%)
CCC1CC(=O)N(Cc2ccccc2)C1	CCC1C=C(O)N(Cc2ccccc2)C1	1.244	1.239	<1
CCC(=O)NCCl	CC=C(O)NCCl	0.979	0.970	<1
CCC(=O)NCCl	CCC(O)=NCCl	0.563	0.593	<1
CC(=O)Nc1cccc(CCOC(C)=O)c1	C=C(O)OCCc1cccc(N=C(C)O)c1	1.565	1.615	<1
CC(=O)Nc1cccc(CCOC(C)=O)c1	C=C(O)Nc1cccc(CCOC(=C)O)c1	2.217	2.243	<1
CC(=O)Nc1cccc(CCOC(C)=O)c1	C=C(O)Nc1cccc(CCOC(C)=O)c1	1.096	1.085	<1
FC(F)(F)OC1CN=NN1	FC(F)(F)OC1CNN=N1	0.253	0.232	<1